Distorted molecules, calculated positions (Å) and forces (eV/Å, ±0.009). Atoms in the order of the SMILES, hydrogens last

**Cc1ccc(C[SiH2]N(C)C)cc1**

Energy above the relaxed shape: 4.321 eV

atom x y z Fx Fy Fz
C1 -1.020 2.723 2.704 1.667 3.761 1.212
C2 -1.066 1.531 1.859 1.774 -1.129 2.305
C3 -2.093 1.376 0.938 1.936 4.744 1.376
C4 -1.854 0.323 0.183 -6.422 -2.456 -6.502
C5 -1.018 -0.737 0.260 -0.365 0.208 2.548
C6 -1.128 -1.912 -0.530 3.036 -2.911 -1.934
Si7 -0.059 -1.373 -2.145 -2.286 -5.222 -0.143
N8 1.450 -0.811 -1.949 2.062 2.744 1.285
C9 2.530 -1.647 -1.471 2.844 5.482 -1.481
C10 1.675 0.627 -1.532 -6.175 -1.388 -0.605
C11 -0.191 -0.662 1.343 2.903 -0.491 2.319
C12 -0.127 0.455 2.180 -6.800 0.795 -6.916
H13 -1.263 3.727 2.181 0.467 -1.658 0.290
H14 0.012 2.967 3.265 -2.207 -0.921 -1.264
H15 -1.796 2.703 3.456 -0.110 -0.239 0.510
H16 -2.612 2.400 0.681 0.261 -2.740 0.305
H17 -2.755 0.113 -0.636 2.324 0.659 1.530
H18 -2.058 -2.269 -0.923 -0.859 0.364 0.052
H19 -0.634 -2.849 -0.021 -0.721 1.859 -0.936
H20 -0.950 -0.542 -2.864 -0.491 1.025 -0.606
H21 0.128 -2.839 -2.970 -0.242 1.981 0.976
H22 2.349 -2.574 -1.787 -0.187 -3.853 -0.957
H23 3.538 -1.153 -2.030 -2.217 -1.753 1.577
H24 2.663 -1.523 -0.415 0.182 -0.305 0.658
H25 2.393 1.017 -2.111 3.182 1.398 -1.476
H26 1.718 0.713 -0.464 0.486 0.248 0.447
H27 0.687 1.226 -1.897 2.091 -1.232 1.057
H28 0.528 -1.465 1.628 -0.714 0.307 -0.598
H29 0.524 0.567 2.861 4.579 0.722 4.967

**C=C[C@@H](N/C=C\CF)c1ccc(C)cc1**

Energy above the relaxed shape: 1.966 eV

atom x y z Fx Fy Fz
C1 1.381 2.656 0.958 6.845 3.029 -0.654
C2 0.130 2.637 1.075 -3.775 -5.992 -0.169
C3 -0.658 1.209 0.951 2.149 1.593 1.134
N4 -1.612 1.373 -0.077 -0.173 0.901 -1.310
C5 -2.589 0.439 -0.199 -0.945 -0.424 -1.897
C6 -3.305 0.211 -1.334 -0.129 0.708 0.137
C7 -3.145 1.094 -2.558 2.496 -5.564 0.454
F8 -1.740 0.966 -3.040 -1.424 0.324 0.397
C9 0.313 0.040 0.763 -0.461 -0.519 -1.242
C10 0.975 -0.559 1.811 -2.766 4.376 2.022
C11 1.821 -1.546 1.594 2.695 -3.689 4.403
C12 1.965 -2.197 0.433 1.713 0.029 -2.317
C13 3.017 -3.272 0.232 -2.372 -0.678 0.006
C14 1.340 -1.601 -0.650 1.265 -2.953 -1.814
C15 0.525 -0.557 -0.502 -0.983 2.178 2.129
H16 2.151 1.895 0.690 -1.341 0.218 0.375
H17 1.874 3.697 1.062 -0.652 -1.672 -0.135
H18 -0.482 3.406 1.307 -1.644 2.494 0.614
H19 -1.161 1.047 1.926 0.013 0.161 -0.478
H20 -1.282 1.835 -0.955 -0.411 -0.861 1.269
H21 -2.786 -0.180 0.645 0.126 -0.241 0.669
H22 -4.091 -0.554 -1.353 0.541 0.415 0.089
H23 -3.251 2.061 -2.364 -0.659 4.097 0.479
H24 -3.744 0.648 -3.314 -0.492 0.375 -0.909
H25 0.751 -0.058 2.802 0.757 -1.070 -0.876
H26 2.347 -2.038 2.489 -0.690 0.991 -1.181
H27 4.002 -2.916 0.166 1.181 0.704 -0.321
H28 2.974 -3.927 1.080 0.114 -0.484 0.500
H29 2.741 -3.880 -0.638 0.353 0.218 0.081
H30 1.519 -2.097 -1.631 -0.367 0.696 0.586
H31 0.023 -0.109 -1.279 -0.964 0.635 -2.041